# Computed geometry and vibrations (isolated molecules, Å, at the energy minimum)

## COc1ccc(C[C@H](O)[C@@H](O)CC(C)=O)cc1, C13H18O4

35
C13H18O4
C -0.81 -4.95 3.68
O -1.78 -4.13 3.06
C -1.35 -2.94 2.57
C -2.32 -2.15 1.95
C -1.98 -0.92 1.42
C -0.67 -0.43 1.50
C -0.31 0.89 0.88
C 0.21 0.74 -0.55
O 1.43 0.01 -0.59
C 0.41 2.10 -1.22
O 1.48 2.72 -0.51
C 0.75 1.95 -2.69
C 1.05 3.26 -3.38
C 1.16 3.22 -4.88
O 1.22 4.29 -2.76
C 0.28 -1.23 2.12
C -0.04 -2.47 2.66
H -1.33 -5.85 3.99
H -0.38 -4.46 4.55
H -0.01 -5.22 2.98
H -3.34 -2.52 1.90
H -2.74 -0.31 0.95
H -1.19 1.54 0.86
H 0.46 1.40 1.47
H -0.51 0.16 -1.14
H 2.11 0.62 -0.28
H -0.50 2.69 -1.11
H 1.63 3.57 -0.95
H 1.62 1.30 -2.80
H -0.08 1.46 -3.22
H 0.18 2.98 -5.31
H 1.84 2.43 -5.19
H 1.50 4.18 -5.26
H 1.30 -0.88 2.19
H 0.73 -3.06 3.13

Vibrational wavenumbers, cm⁻¹: 20, 32, 36, 45, 75, 89, 104, 108, 136, 172, 213, 245, 259, 271, 306, 332, 333, 374, 423, 428, 448, 461, 491, 511, 548, 561, 598, 617, 647, 700, 729, 778, 819, 829, 838, 858, 861, 888, 918, 948, 971, 980, 991, 1032, 1053, 1081, 1086, 1113, 1128, 1153, 1175, 1183, 1196, 1197, 1213, 1228, 1236, 1239, 1287, 1293, 1334, 1338, 1354, 1363, 1385, 1394, 1404, 1431, 1442, 1454, 1462, 1473, 1480, 1486, 1487, 1506, 1518, 1556, 1630, 1666, 1756, 3009, 3020, 3035, 3038, 3047, 3053, 3080, 3087, 3096, 3118, 3156, 3165, 3167, 3186, 3203, 3219, 3753, 3783
Zero-point energy: 184.4 kcal/mol
Entropy at 298.15 K (vibrations below 60 cm^-1 counted as 60): 568.0 J/(mol K)
Rotational constants (GHz): 1.615, 0.147, 0.146

## COc1ccc(C[C@H](O)[C@H](O)CO)cc1, C11H16O4

31
C11H16O4
C -3.15 -2.08 3.77
O -2.32 -2.67 2.79
C -1.77 -1.84 1.87
C -0.97 -2.45 0.89
C -0.37 -1.68 -0.09
C -0.53 -0.29 -0.14
C 0.18 0.53 -1.17
C 1.64 0.74 -0.78
O 1.74 1.36 0.50
C 2.45 1.65 -1.69
O 1.94 2.97 -1.66
C 2.50 1.24 -3.15
O 1.28 1.47 -3.82
C -1.33 0.29 0.84
C -1.95 -0.46 1.84
H -4.00 -1.57 3.32
H -2.59 -1.37 4.38
H -3.50 -2.89 4.39
H -0.85 -3.52 0.93
H 0.24 -2.17 -0.84
H -0.29 1.50 -1.28
H 0.15 0.04 -2.14
H 2.15 -0.24 -0.74
H 1.12 0.93 1.09
H 3.48 1.64 -1.31
H 1.77 3.17 -0.74
H 3.31 1.78 -3.64
H 2.71 0.17 -3.23
H 1.01 2.36 -3.57
H -1.49 1.37 0.82
H -2.57 0.04 2.57

Vibrational wavenumbers, cm⁻¹: 33, 45, 56, 81, 100, 131, 168, 182, 230, 258, 265, 281, 346, 366, 373, 393, 420, 430, 434, 463, 486, 529, 568, 614, 647, 720, 733, 791, 818, 832, 848, 871, 897, 949, 952, 979, 985, 1031, 1055, 1082, 1102, 1112, 1129, 1146, 1183, 1195, 1197, 1212, 1217, 1234, 1262, 1286, 1288, 1322, 1337, 1351, 1368, 1380, 1405, 1421, 1446, 1453, 1458, 1480, 1484, 1507, 1512, 1518, 1554, 1627, 1664, 2993, 3008, 3023, 3030, 3065, 3091, 3094, 3121, 3159, 3170, 3172, 3205, 3219, 3790, 3799, 3807
Zero-point energy: 164.5 kcal/mol
Entropy at 298.15 K (vibrations below 60 cm^-1 counted as 60): 514.6 J/(mol K)
Rotational constants (GHz): 1.717, 0.237, 0.227

## COc1ccc(C[C@H](O)[C@@H](O)CO)cc1, C11H16O4

31
C11H16O4
C -1.50 -2.21 -4.67
O -0.23 -2.08 -4.06
C -0.20 -1.72 -2.76
C -1.34 -1.46 -1.99
C -1.19 -1.09 -0.65
C 0.07 -0.96 -0.06
C 0.21 -0.50 1.36
C 0.12 1.02 1.47
O 1.08 1.66 0.63
C 0.42 1.52 2.87
O 1.79 1.31 3.19
C 0.08 2.98 3.06
O 0.41 3.41 4.37
C 1.19 -1.23 -0.85
C 1.06 -1.59 -2.18
H -1.31 -2.50 -5.70
H -2.09 -2.98 -4.18
H -2.04 -1.27 -4.65
H -2.33 -1.56 -2.40
H -2.08 -0.90 -0.06
H -0.58 -0.93 1.98
H 1.17 -0.82 1.77
H -0.89 1.34 1.18
H 1.05 1.23 -0.23
H -0.15 0.93 3.60
H 2.28 1.57 2.40
H -1.00 3.14 2.94
H 0.60 3.58 2.31
H 1.29 3.06 4.53
H 2.18 -1.15 -0.42
H 1.93 -1.80 -2.79

Vibrational wavenumbers, cm⁻¹: 36, 38, 46, 92, 93, 118, 156, 181, 239, 247, 265, 297, 325, 357, 366, 380, 421, 426, 445, 502, 507, 532, 542, 573, 646, 704, 731, 780, 827, 842, 850, 879, 890, 954, 963, 980, 1028, 1031, 1071, 1082, 1102, 1113, 1130, 1149, 1183, 1192, 1197, 1212, 1218, 1234, 1239, 1286, 1292, 1328, 1333, 1336, 1349, 1381, 1393, 1427, 1439, 1453, 1459, 1480, 1488, 1507, 1516, 1517, 1556, 1626, 1665, 3000, 3023, 3023, 3047, 3070, 3092, 3097, 3105, 3160, 3169, 3174, 3207, 3220, 3772, 3794, 3802
Zero-point energy: 164.4 kcal/mol
Entropy at 298.15 K (vibrations below 60 cm^-1 counted as 60): 516.1 J/(mol K)
Rotational constants (GHz): 2.026, 0.211, 0.205

## COc1ccc(C[C@H](O)[C@H](O)N(C)C)cc1, C12H19NO3

35
C12H19NO3
C 1.45 0.78 4.80
O 2.31 0.92 3.69
C 1.89 0.38 2.51
C 0.70 -0.31 2.34
C 0.38 -0.82 1.08
C 1.22 -0.66 -0.01
C 0.85 -1.19 -1.37
C 0.32 -0.13 -2.35
O 1.30 0.85 -2.64
C -0.96 0.60 -1.90
O -0.64 1.54 -0.90
N -1.99 -0.31 -1.44
C -3.18 0.44 -1.03
C -2.37 -1.25 -2.48
C 2.43 0.02 0.19
C 2.76 0.54 1.43
H 0.48 1.25 4.62
H 1.30 -0.28 5.04
H 1.94 1.27 5.63
H 0.01 -0.46 3.16
H -0.56 -1.35 0.95
H 0.10 -1.97 -1.26
H 1.72 -1.63 -1.84
H 0.11 -0.63 -3.30
H 1.19 1.54 -1.98
H -1.31 1.20 -2.75
H -0.36 1.05 -0.12
H -2.93 1.15 -0.25
H -3.92 -0.25 -0.66
H -3.61 1.00 -1.88
H -2.70 -0.75 -3.40
H -3.19 -1.87 -2.11
H -1.54 -1.92 -2.73
H 3.10 0.15 -0.64
H 3.69 1.07 1.58

Vibrational wavenumbers, cm⁻¹: 36, 48, 64, 91, 106, 132, 172, 187, 221, 231, 249, 262, 286, 316, 338, 356, 373, 400, 411, 423, 428, 482, 487, 520, 524, 565, 575, 645, 704, 726, 805, 810, 834, 849, 871, 916, 930, 959, 986, 1008, 1032, 1067, 1074, 1084, 1100, 1117, 1128, 1144, 1183, 1189, 1196, 1204, 1214, 1234, 1239, 1278, 1289, 1298, 1314, 1335, 1338, 1362, 1374, 1401, 1436, 1444, 1452, 1456, 1475, 1477, 1480, 1496, 1505, 1506, 1512, 1517, 1524, 1554, 1625, 1663, 2951, 2952, 2957, 3021, 3049, 3069, 3089, 3092, 3095, 3104, 3139, 3158, 3160, 3180, 3187, 3206, 3219, 3740, 3769
Zero-point energy: 189.8 kcal/mol
Entropy at 298.15 K (vibrations below 60 cm^-1 counted as 60): 531.5 J/(mol K)
Rotational constants (GHz): 0.939, 0.303, 0.264